# Computed effects of one substituent (gas phase, 298.15 K, ±0.5 kcal/mol)

## Bond dissociation enthalpy

substituent: molecule, product, bond dissociation enthalpy (kcal/mol)
- tert-butyl: CC(C)(C)C(N)C(=O)NCF, CC(C)(C)C(N)[C]=O + [NH]CF, 96.0
- H: NCC(=O)NCF, NC[C]=O + [NH]CF, 96.8
- methylthio: CSC(N)C(=O)NCF, CSC(N)[C]=O + [NH]CF, 97.0
- ethyl: CCC(N)C(=O)NCF, CCC(N)[C]=O + [NH]CF, 97.0
- methyl: CC(N)C(=O)NCF, CC(N)[C]=O + [NH]CF, 97.1
- vinyl: C=CC(N)C(=O)NCF, C=CC(N)[C]=O + [NH]CF, 97.2
- isopropyl: CC(C)C(N)C(=O)NCF, CC(C)C(N)[C]=O + [NH]CF, 97.3
- fluoro: NC(F)C(=O)NCF, NC(F)[C]=O + [NH]CF, 97.3
- bromo: NC(Br)C(=O)NCF, NC(Br)[C]=O + [NH]CF, 97.3
- ethynyl: C#CC(N)C(=O)NCF, C#CC(N)[C]=O + [NH]CF, 97.7
- trifluoromethyl: NC(C(=O)NCF)C(F)(F)F, NC([C]=O)C(F)(F)F + [NH]CF, 97.8
- aminomethyl: NCC(N)C(=O)NCF, NCC(N)[C]=O + [NH]CF, 97.8
- chloro: NC(Cl)C(=O)NCF, NC(Cl)[C]=O + [NH]CF, 97.9
- benzyl: NC(Cc1ccccc1)C(=O)NCF, NC([C]=O)Cc1ccccc1 + [NH]CF, 97.9
- methoxy: COC(N)C(=O)NCF, COC(N)[C]=O + [NH]CF, 98.0
- mercapto: NC(S)C(=O)NCF, NC(S)[C]=O + [NH]CF, 98.1
- cyclopropyl: NC(C(=O)NCF)C1CC1, NC([C]=O)C1CC1 + [NH]CF, 98.2
- methoxycarbonyl: COC(=O)C(N)C(=O)NCF, COC(=O)C(N)[C]=O + [NH]CF, 98.3
- phenyl: NC(C(=O)NCF)c1ccccc1, NC([C]=O)c1ccccc1 + [NH]CF, 98.5
- 4-pyridyl: NC(C(=O)NCF)c1ccncc1, NC([C]=O)c1ccncc1 + [NH]CF, 98.6
- cyano: N#CC(N)C(=O)NCF, N#CC(N)[C]=O + [NH]CF, 98.6
- acetoxy: CC(=O)OC(N)C(=O)NCF, CC(=O)OC(N)[C]=O + [NH]CF, 98.6
- hydroxymethyl: NC(CO)C(=O)NCF, NC([C]=O)CO + [NH]CF, 98.7
- amino: NC(N)C(=O)NCF, NC(N)[C]=O + [NH]CF, 98.8
- dimethylamino: CN(C)C(N)C(=O)NCF, CN(C)C(N)[C]=O + [NH]CF, 99.1
- nitro: NC(C(=O)NCF)[N+](=O)[O-], NC([C]=O)[N+](=O)[O-] + [NH]CF, 99.8
- formyl: NC(C=O)C(=O)NCF, NC([C]=O)C=O + [NH]CF, 100.5
- methylsulfonyl: CS(=O)(=O)C(N)C(=O)NCF, CS(=O)(=O)C(N)[C]=O + [NH]CF, 100.8
- acetyl: CC(=O)C(N)C(=O)NCF, CC(=O)C(N)[C]=O + [NH]CF, 100.9
- hydroxy: NC(O)C(=O)NCF, NC(O)[C]=O + [NH]CF, 101.9
- carboxy: NC(C(=O)O)C(=O)NCF, NC([C]=O)C(=O)O + [NH]CF, 102.0
- acetamido: CC(=O)NC(N)C(=O)NCF, CC(=O)NC(N)[C]=O + [NH]CF, 102.8
- carbamoyl: NC(=O)C(N)C(=O)NCF, NC(=O)C(N)[C]=O + [NH]CF, 103.2

## Deprotonation enthalpy

substituent: molecule, product, deprotonation enthalpy (kcal/mol)
- nitro: COC(=O)CNC(=O)OC[N+](=O)[O-], COC(=O)CNC(=O)O[CH-][N+](=O)[O-], 352.4
- formyl: COC(=O)CNC(=O)OCC=O, COC(=O)CNC(=O)O[CH-]C=O, 355.1
- acetyl: COC(=O)CNC(=O)OCC(C)=O, COC(=O)CNC(=O)O[CH-]C(C)=O, 358.6
- methylsulfonyl: COC(=O)CNC(=O)OCS(C)(=O)=O, COC(=O)CNC(=O)O[CH-]S(C)(=O)=O, 362.9
- carboxy: COC(=O)CNC(=O)OCC(=O)O, COC(=O)CNC(=O)O[CH-]C(=O)O, 364.8
- cyano: COC(=O)CNC(=O)OCC#N, COC(=O)CNC(=O)O[CH-]C#N, 365.1
- methoxycarbonyl: COC(=O)CNC(=O)OCC(=O)OC, COC(=O)[CH-]OC(=O)NCC(=O)OC, 365.6
- carbamoyl: COC(=O)CNC(=O)OCC(N)=O, COC(=O)CNC(=O)O[CH-]C(N)=O, 373.2

## Hydrolysis of the C(=O)-O bond with O

substituent: molecule, product, reaction enthalpy (kcal/mol)
- chloro: NC(Cl)C(=O)OCCl, NC(Cl)C(=O)O + OCCl, -0.9
- nitro: NC(Cl)C(=O)OC[N+](=O)[O-], NC(Cl)C(=O)O + O=[N+]([O-])CO, -0.7
- fluoro: NC(Cl)C(=O)OCF, NC(Cl)C(=O)O + OCF, -0.3
- methylsulfonyl: CS(=O)(=O)COC(=O)C(N)Cl, CS(=O)(=O)CO + NC(Cl)C(=O)O, -0.1
- bromo: NC(Cl)C(=O)OCBr, NC(Cl)C(=O)O + OCBr, 0.6
- formyl: NC(Cl)C(=O)OCC=O, NC(Cl)C(=O)O + O=CCO, 0.9
- carboxy: NC(Cl)C(=O)OCC(=O)O, NC(Cl)C(=O)O + O=C(O)CO, 1.4
- acetyl: CC(=O)COC(=O)C(N)Cl, CC(=O)CO + NC(Cl)C(=O)O, 1.4
- trifluoromethyl: NC(Cl)C(=O)OCC(F)(F)F, NC(Cl)C(=O)O + OCC(F)(F)F, 1.6
- methoxy: COCOC(=O)C(N)Cl, COCO + NC(Cl)C(=O)O, 1.6
- cyano: N#CCOC(=O)C(N)Cl, N#CCO + NC(Cl)C(=O)O, 2.0
- methylthio: CSCOC(=O)C(N)Cl, CSCO + NC(Cl)C(=O)O, 2.4
- acetamido: CC(=O)NCOC(=O)C(N)Cl, CC(=O)NCO + NC(Cl)C(=O)O, 3.4
- mercapto: NC(Cl)C(=O)OCS, NC(Cl)C(=O)O + OCS, 3.4
- carbamoyl: NC(=O)COC(=O)C(N)Cl, NC(=O)CO + NC(Cl)C(=O)O, 3.4
- ethynyl: C#CCOC(=O)C(N)Cl, C#CCO + NC(Cl)C(=O)O, 3.4
- aminomethyl: NCCOC(=O)C(N)Cl, NC(Cl)C(=O)O + NCCO, 3.8
- hydroxy: NC(Cl)C(=O)OCO, NC(Cl)C(=O)O + OCO, 3.8
- hydroxymethyl: NC(Cl)C(=O)OCCO, NC(Cl)C(=O)O + OCCO, 4.2
- vinyl: C=CCOC(=O)C(N)Cl, C=CCO + NC(Cl)C(=O)O, 4.6
- benzyl: NC(Cl)C(=O)OCCc1ccccc1, NC(Cl)C(=O)O + OCCc1ccccc1, 4.9
- amino: NCOC(=O)C(N)Cl, NC(Cl)C(=O)O + NCO, 5.0
- phenyl: NC(Cl)C(=O)OCc1ccccc1, NC(Cl)C(=O)O + OCc1ccccc1, 5.2
- cyclopropyl: NC(Cl)C(=O)OCC1CC1, NC(Cl)C(=O)O + OCC1CC1, 5.3
- dimethylamino: CN(C)COC(=O)C(N)Cl, CN(C)CO + NC(Cl)C(=O)O, 5.4
- H: COC(=O)C(N)Cl, CO + NC(Cl)C(=O)O, 5.7
- methyl: CCOC(=O)C(N)Cl, CCO + NC(Cl)C(=O)O, 5.7
- ethyl: CCCOC(=O)C(N)Cl, CCCO + NC(Cl)C(=O)O, 6.0
- isopropyl: CC(C)COC(=O)C(N)Cl, CC(C)CO + NC(Cl)C(=O)O, 6.0
- tert-butyl: CC(C)(C)COC(=O)C(N)Cl, CC(C)(C)CO + NC(Cl)C(=O)O, 6.2